Geometry and vibrations of CSN1CCN(N(C)C)CC1, C7H17N3S, calculated (isolated molecules, Å, at the energy minimum):

Vibrational wavenumbers, cm⁻¹: 60, 82, 115, 155, 165, 194, 240, 250, 278, 283, 293, 327, 347, 398, 429, 470, 500, 514, 588, 699, 723, 776, 872, 907, 954, 954, 969, 975, 1027, 1044, 1073, 1088, 1112, 1114, 1150, 1172, 1187, 1221, 1242, 1258, 1277, 1303, 1320, 1331, 1342, 1356, 1385, 1400, 1418, 1438, 1459, 1468, 1486, 1489, 1490, 1493, 1501, 1503, 1506, 1513, 1520, 2955, 2958, 2966, 2974, 2978, 2982, 3041, 3082, 3086, 3087, 3100, 3104, 3108, 3131, 3133, 3135, 3143
Zero-point energy: 6.767 eV
Entropy at 298.15 K (vibrations below 60 cm^-1 counted as 60): 453.6 J/(mol K)
Rotational constants (GHz): 2.536, 0.451, 0.444

28
CSN1CCN(N(C)C)CC1 C7H17N3S
N 0.735 0.003 -0.544
S -2.478 -0.703 2.479
C 1.002 -0.918 0.546
H -0.829 -2.003 0.322
H 2.891 1.130 0.472
H 2.292 2.371 -0.651
C 1.657 0.675 -2.598
C -0.314 -1.428 1.104
H 1.109 -0.143 -3.058
H -0.135 -2.080 1.957
H -1.928 0.190 -0.349
H 0.485 1.685 0.744
H -3.897 -0.966 0.521
N -1.126 -0.302 1.554
C -3.576 -1.593 1.350
C 2.741 1.372 -0.578
H -3.120 -2.508 0.978
H 1.589 -1.744 0.148
H -0.208 1.835 -0.887
H 1.569 -0.443 1.360
H 1.067 1.597 -2.696
C -1.365 0.650 0.474
H -1.944 1.480 0.875
H 3.717 1.402 -1.060
H -4.449 -1.854 1.948
H 2.597 0.822 -3.128
N 1.951 0.330 -1.221
C -0.033 1.145 -0.061